**Geometry and vibrations of CC/C=C\Cc1ccc(N)cc1, C11H15N, calculated (gas phase, Å, at the energy minimum)**

27
CC/C=C\Cc1ccc(N)cc1 C11H15N
C 2.100 -0.950 -0.688
C -0.317 -1.782 -1.742
H -1.586 0.995 -0.829
H -0.313 4.166 1.914
C -0.311 -0.725 -0.837
H -1.942 0.878 2.919
C -0.395 3.103 2.134
H 0.511 2.611 1.782
C -1.632 2.495 1.475
C 2.084 -2.010 -1.598
H -1.895 -0.989 1.508
H -2.427 -0.537 -0.905
C 0.859 -2.419 -2.121
H 3.169 -3.549 -2.348
H 3.044 -0.618 -0.273
C -1.807 1.057 1.856
H 4.025 -2.541 -1.349
H -1.564 2.607 0.393
H -0.437 2.985 3.217
C -1.587 -0.022 -0.435
N 3.279 -2.603 -2.022
C -1.785 -0.011 1.053
H 0.827 -3.238 -2.828
C 0.920 -0.325 -0.314
H -1.257 -2.117 -2.161
H -2.515 3.056 1.792
H 0.952 0.483 0.406

Frequencies (harmonic, cm-1): 17, 27, 50, 96, 166, 210, 240, 264, 277, 323, 356, 406, 416, 454, 494, 545, 588, 646, 652, 718, 729, 784, 809, 829, 843, 859, 881, 933, 949, 970, 1004, 1021, 1034, 1045, 1093, 1098, 1141, 1145, 1198, 1220, 1228, 1279, 1297, 1302, 1312, 1342, 1348, 1360, 1412, 1442, 1470, 1482, 1497, 1505, 1513, 1558, 1634, 1657, 1675, 1711, 3033, 3036, 3039, 3082, 3094, 3115, 3117, 3130, 3154, 3164, 3165, 3180, 3182, 3563, 3665
Zero-point energy: 6.402 eV
Entropy at 298.15 K (vibrations below 60 cm^-1 counted as 60): 457.5 J/(mol K)
Rotational constants (GHz): 2.096, 0.424, 0.370